Enthalpies of isomers, computed (isolated molecules, 298.15 K)

**C6H10N2O (±1.7 kJ/mol)**

| isomer | relative enthalpy (kJ/mol) |
| --- | --- |
| CCc1cc(CO)n[nH]1 | 32 |
| CN(C)C[C@H](C#N)C=O | 99 |
| CC(C)c1cc(N)no1 | 83 |
| CCc1c[nH]c(OC)n1 | 0 |
| CC(=O)NCC#CCN | 118 |
| CC(C)(C)c1nnco1 | 32 |
| NCc1ccc(CN)o1 | 52 |
| Cc1cc(N(C)C)no1 | 134 |

**C6H13NOSi (±0.8 kJ/mol)**

| isomer | relative enthalpy (kJ/mol) |
| --- | --- |
| C=C[C@H](CN)O/C=C/[SiH3] | 0 |
| C=C[C@H](CN)O/C=C\[SiH3] | 4 |